Calculated reaction enthalpies from bond strengths (isolated molecules, 298.15 K, bond dissociation enthalpies in kcal/mol, ±0.5 kcal/mol)

O=C=CBr + hydrogen bromide (Br) → bromine (BrBr) + ketene (C=C=O); broken Br-C in O=C=CBr 66.0, Br-H in hydrogen bromide (Br) 87.2; formed Br-Br in bromine (BrBr) 46.0, C-H in ketene (C=C=O) 106.0; ΔH 153.2 - 152.0 = 1.2 kcal/mol

CCc1cccnc1CC#N + hydrogen ([H][H]) → methane (C) + Cc1cccnc1CC#N; broken C-C in CCc1cccnc1CC#N 78.2, H-H in hydrogen ([H][H]) 104.1; formed C-H in methane (C) 104.7, C-H in Cc1cccnc1CC#N 90.7; ΔH 182.3 - 195.4 = -13.1 kcal/mol